**Conformers, calculated (gas phase, atoms numbered as in the SMILES, hydrogens last, from a machine-learned potential, ±0.4 kJ/mol)**

C[C@@H](O)CBr

conformer	shape	relative energy (kJ/mol)
1	C1-C2-O3-H10 177°; C1-C2-C4-Br5 179°	0.0
2	C1-C2-O3-H10 68°; C1-C2-C4-Br5 -65°	2.9
3	C1-C2-O3-H10 44°; C1-C2-C4-Br5 67°	8.3
4	C1-C2-O3-H10 -45°; C1-C2-C4-Br5 -57°	12.2
5	C1-C2-O3-H10 -70°; C1-C2-C4-Br5 171°	12.2

C[C@@H](O)CS

conformer	shape	relative energy (kJ/mol)
1	C1-C2-O3-H10 172°; C1-C2-C4-S5 -176°; C2-C4-S5-H13 -67°	0.0
2	C1-C2-O3-H10 -176°; C1-C2-C4-S5 -177°; C2-C4-S5-H13 85°	2.7
3	C1-C2-O3-H10 60°; C1-C2-C4-S5 -68°; C2-C4-S5-H13 -84°	5.5
4	C1-C2-O3-H10 -49°; C1-C2-C4-S5 -58°; C2-C4-S5-H13 -58°	8.4
5	C1-C2-O3-H10 52°; C1-C2-C4-S5 175°; C2-C4-S5-H13 48°	8.7

C[C@@H](S)CBr

conformer	shape	relative energy (kJ/mol)
1	C1-C2-S3-H10 -173°; C1-C2-C4-Br5 67°	0.0
2	C1-C2-S3-H10 55°; C1-C2-C4-Br5 64°	0.2
3	C1-C2-S3-H10 178°; C1-C2-C4-Br5 173°	2.0
4	C1-C2-S3-H10 66°; C1-C2-C4-Br5 -61°	2.6
5	C1-C2-S3-H10 -46°; C1-C2-C4-Br5 67°	5.4

C[C@@H](S)CC(F)(F)F

conformer	shape	relative energy (kJ/mol)
1	C1-C2-S3-H13 59°; C1-C2-C4-C5 65°; C2-C4-C5-F6 169°	0.0
2	C1-C2-S3-H13 -177°; C1-C2-C4-C5 162°; C2-C4-C5-F6 -176°	0.4
3	C1-C2-S3-H13 -43°; C1-C2-C4-C5 167°; C2-C4-C5-F6 -174°	4.4
4	C1-C2-S3-H13 56°; C1-C2-C4-C5 162°; C2-C4-C5-F6 68°	5.6
5	C1-C2-S3-H13 59°; C1-C2-C4-C5 -51°; C2-C4-C5-F6 -171°	5.7

C[C@@H](S)CC1CC1

conformer	shape	relative energy (kJ/mol)
1	C1-C2-S3-H12 59°; C1-C2-C4-C5 171°; C2-C4-C5-C6 -152°	0.0
2	C1-C2-S3-H12 64°; C1-C2-C4-C5 62°; C2-C4-C5-C6 149°	0.9
3	C1-C2-S3-H12 -54°; C1-C2-C4-C5 172°; C2-C4-C5-C6 -81°	1.3
4	C1-C2-S3-H12 -178°; C1-C2-C4-C5 66°; C2-C4-C5-C6 80°	1.6
5	C1-C2-S3-H12 -55°; C1-C2-C4-C5 63°; C2-C4-C5-C6 -92°	2.4

C[C@@H](S)CF

conformer	shape	relative energy (kJ/mol)
1	C1-C2-S3-H10 56°; C1-C2-C4-F5 59°	0.0
2	C1-C2-S3-H10 -172°; C1-C2-C4-F5 63°	0.8
3	C1-C2-S3-H10 -49°; C1-C2-C4-F5 63°	6.2
4	C1-C2-S3-H10 -175°; C1-C2-C4-F5 -55°	9.5